Bond lengths and angles, computed (gas phase, atoms numbered as in the SMILES, hydrogens last):

O=C(CCOc1nnc2cccnc2n1)c1c(CO)c[nH]c1S:

bond	length (Å)
O1=C2	1.222
C2-C3	1.514
C3-C4	1.522
C4-O5	1.438
O5-C6	1.322
C6:N7	1.383
N7:N8	1.285
N8:C9	1.369
C9:C10	1.406
C10:C11	1.370
C11:C12	1.413
C12:N13	1.319
N13:C14	1.353
C14:N15	1.353
C2-C16	1.466
C16:C17	1.436
C17-C18	1.499
C18-O19	1.421
C17:C20	1.369
C20:N21	1.370
N21:C22	1.361
C22-S23	1.754
N15:C6	1.306
C22:C16	1.397
C14:C9	1.404

angle	value (degrees)
O1-C2-C3	118.7
O1-C2-C16	119.9
C3-C2-C16	121.3
C2-C3-C4	107.2
C3-C4-O5	111.6
C4-O5-C6	117.0
O5-C6-N7	111.2
O5-C6-N15	121.4
N7-C6-N15	127.4
C6-N7-N8	117.9
N7-N8-C9	119.1
N8-C9-C10	119.6
N8-C9-C14	121.0
C10-C9-C14	119.5

C=C(C)[C@H]1CC[C@H](N(C)C)C1:

bond	length (Å)
C1=C2	1.335
C2-C3	1.501
C2-C4	1.502
C4-C5	1.525
C5-C6	1.524
C6-C7	1.532
C7-N8	1.459
N8-C9	1.454
N8-C10	1.454
C7-C11	1.546
C11-C4	1.549

angle	value (degrees)
C1-C2-C3	121.5
C1-C2-C4	123.4
C3-C2-C4	115.1
C2-C4-C5	117.7
C2-C4-C11	113.4
C5-C4-C11	103.6
C4-C5-C6	102.4
C5-C6-C7	103.2
C6-C7-N8	113.7
C6-C7-C11	104.7
N8-C7-C11	112.4
C7-N8-C9	110.2
C7-N8-C10	111.0
C9-N8-C10	108.8